Calculated conformers of CNc1c(Cl)nnc(C)c1C(F)(F)[N+](=O)[O-] (gas phase, atoms numbered as in the SMILES, hydrogens last, machine-learned potential, ±0.1 kcal/mol)

conformer,shape,ΔE (kcal/mol)
1,C1-N2-C3-C4 -35°; C8-C10-C11-F12 -22°; C10-C11-N14-O15 89°; hydrogen bond N2-H···O15 2.22 Å,0.00
2,C1-N2-C3-C4 43°; C8-C10-C11-F12 -144°; C10-C11-N14-O15 -94°; hydrogen bond N2-H···O16 2.10 Å,0.29
3,C1-N2-C3-C4 116°; C8-C10-C11-F12 -94°; C10-C11-N14-O15 -58°,0.91